Effects of one substituent (computed, gas phase, 298.15 K, machine-learned potential, ±0.5 kcal/mol)

Bond dissociation enthalpy

substituent,molecule,product,bond dissociation enthalpy (kcal/mol)
2-oxopropyl,CC(=O)CCC(=O)c1ccccc1,CC(=O)C[CH]C(=O)c1ccccc1 + [H],93.5
4-aminophenyl,Nc1ccc(CC(=O)c2ccccc2)cc1,Nc1ccc([CH]C(=O)c2ccccc2)cc1 + [H],81.3
methylsulfonyl,CS(=O)(=O)CC(=O)c1ccccc1,CS(=O)(=O)[CH]C(=O)c1ccccc1 + [H],98.7
tert-butyl,CC(C)(C)CC(=O)c1ccccc1,CC(C)(C)[CH]C(=O)c1ccccc1 + [H],92.4
aminomethyl,NCCC(=O)c1ccccc1,NC[CH]C(=O)c1ccccc1 + [H],93.5
propargyl,C#CCCC(=O)c1ccccc1,C#CC[CH]C(=O)c1ccccc1 + [H],93.3
2-thienyl,O=C(Cc1cccs1)c1ccccc1,O=C([CH]c1cccs1)c1ccccc1 + [H],79.8
phenoxy,O=C(COc1ccccc1)c1ccccc1,O=C([CH]Oc1ccccc1)c1ccccc1 + [H],87.1
amino,NCC(=O)c1ccccc1,N[CH]C(=O)c1ccccc1 + [H],75.8
methoxycarbonyl,COC(=O)CC(=O)c1ccccc1,COC(=O)[CH]C(=O)c1ccccc1 + [H],95.6
fluoro,O=C(CF)c1ccccc1,O=C([CH]F)c1ccccc1 + [H],90.8
ethyl,CCCC(=O)c1ccccc1,CC[CH]C(=O)c1ccccc1 + [H],92.0
trifluoromethoxy,O=C(COC(F)(F)F)c1ccccc1,O=C([CH]OC(F)(F)F)c1ccccc1 + [H],90.5

substituent,molecule,product,bond dissociation enthalpy (kcal/mol)
methoxy,COCN(C=O)Cc1ccco1,COC[N]C=O + [CH2]c1ccco1,79.5
trimethylsilyl,C[Si](C)(C)CN(C=O)Cc1ccco1,C[Si](C)(C)C[N]C=O + [CH2]c1ccco1,71.3
mercapto,O=CN(CS)Cc1ccco1,O=C[N]CS + [CH2]c1ccco1,77.9
hydroxy,O=CN(CO)Cc1ccco1,O=C[N]CO + [CH2]c1ccco1,78.7
vinyl,C=CCN(C=O)Cc1ccco1,C=CC[N]C=O + [CH2]c1ccco1,78.3
H,CN(C=O)Cc1ccco1,C[N]C=O + [CH2]c1ccco1,77.4

Deprotonation enthalpy

substituent,molecule,product,deprotonation enthalpy (kcal/mol)
methoxy,COCC(=O)CN(C)C,COCC(=O)[CH-]N(C)C,361.2
isopropyl,CC(C)CC(=O)CN(C)C,CC(C)CC(=O)[CH-]N(C)C,363.4
aminomethyl,CN(C)CC(=O)CCN,CN(C)[CH-]C(=O)CCN,360.4
methylthio,CSCC(=O)CN(C)C,CSCC(=O)[CH-]N(C)C,359.9
formyl,CN(C)CC(=O)CC=O,CN(C)[CH-]C(=O)CC=O,355.2
benzyl,CN(C)CC(=O)CCc1ccccc1,CN(C)[CH-]C(=O)CCc1ccccc1,360.4
ethyl,CCCC(=O)CN(C)C,CCCC(=O)[CH-]N(C)C,363.6
phenyl,CN(C)CC(=O)Cc1ccccc1,CN(C)[CH-]C(=O)Cc1ccccc1,360.6
hydroxymethyl,CN(C)CC(=O)CCO,CN(C)[CH-]C(=O)CCO,354.0
nitro,CN(C)CC(=O)C[N+](=O)[O-],CN(C)[CH-]C(=O)C[N+](=O)[O-],349.7
hydroxy,CN(C)CC(=O)CO,CN(C)[CH-]C(=O)CO,356.6
fluoro,CN(C)CC(=O)CF,CN(C)[CH-]C(=O)CF,357.1
acetyl,CC(=O)CC(=O)CN(C)C,CC(=O)CC(=O)[CH-]N(C)C,356.3
methylsulfonyl,CN(C)CC(=O)CS(C)(=O)=O,CN(C)[CH-]C(=O)CS(C)(=O)=O,348.5
propynyl,CC#CCC(=O)CN(C)C,CC#CCC(=O)[CH-]N(C)C,362.9
carbamoyl,CN(C)CC(=O)CC(N)=O,CN(C)[CH-]C(=O)CC(N)=O,351.0
2-hydroxyethyl,CN(C)CC(=O)CCCO,CN(C)[CH-]C(=O)CCCO,355.0
carboxy,CN(C)CC(=O)CC(=O)O,CN(C)[CH-]C(=O)CC(=O)O,358.7
trifluoromethyl,CN(C)CC(=O)CC(F)(F)F,CN(C)[CH-]C(=O)CC(F)(F)F,354.5
methoxycarbonyl,COC(=O)CC(=O)CN(C)C,COC(=O)CC(=O)[CH-]N(C)C,359.9
vinyl,C=CCC(=O)CN(C)C,C=CCC(=O)[CH-]N(C)C,361.4
H,CC(=O)CN(C)C,CC(=O)[CH-]N(C)C,365.4
acetamido,CC(=O)NCC(=O)CN(C)C,CC(=O)NCC(=O)[CH-]N(C)C,353.3
cyclopropyl,CN(C)CC(=O)CC1CC1,CN(C)[CH-]C(=O)CC1CC1,363.6
acetoxy,CC(=O)OCC(=O)CN(C)C,CC(=O)OCC(=O)[CH-]N(C)C,359.7
chloro,CN(C)CC(=O)CCl,CN(C)[CH-]C(=O)CCl,355.9
methyl,CCC(=O)CN(C)C,CCC(=O)[CH-]N(C)C,364.8
ethynyl,C#CCC(=O)CN(C)C,C#CCC(=O)[CH-]N(C)C,360.1
dimethylamino,CN(C)CC(=O)CN(C)C,CN(C)[CH-]C(=O)CN(C)C,362.1
mercapto,CN(C)CC(=O)CS,CN(C)[CH-]C(=O)CS,355.7
tert-butyl,CN(C)CC(=O)CC(C)(C)C,CN(C)[CH-]C(=O)CC(C)(C)C,361.7
bromo,CN(C)CC(=O)CBr,CN(C)[CH-]C(=O)CBr,355.2
cyano,CN(C)CC(=O)CC#N,CN(C)[CH-]C(=O)CC#N,351.9
amino,CN(C)CC(=O)CN,CN(C)[CH-]C(=O)CN,362.3
isopropenyl,C=C(C)CC(=O)CN(C)C,C=C(C)CC(=O)[CH-]N(C)C,361.6